Acidities of CCCOC(=O)CCO (calculated, gas phase, 298.15 K, from a machine-learned potential, ±0.5 kcal/mol)

| ion formed | atom | deprotonation enthalpy (kcal/mol) |
| --- | --- | --- |
| CCCOC(=O)[CH-]CO | C | 364.7 |
| CCCOC(=O)CC[O-] | O | 369.4 |